Vibrations of CP(C)[C@@H]1NCC[C@@H]2CC[C@H](SCCCCc3ccccc3)[C@@H]2N1, C20H33N2PS (computed, isolated molecules, harmonic):

Vibrational wavenumbers, cm⁻¹: 11, 22, 29, 38, 40, 48, 68, 77, 102, 113, 132, 150, 171, 185, 194, 207, 212, 223, 250, 256, 260, 281, 317, 322, 331, 365, 368, 387, 395, 411, 431, 465, 481, 493, 580, 581, 586, 614, 628, 638, 672, 690, 710, 711, 731, 745, 754, 758, 764, 805, 822, 824, 831, 844, 859, 859, 870, 879, 906, 919, 924, 928, 943, 959, 964, 979, 984, 987, 1003, 1007, 1011, 1020, 1028, 1048, 1053, 1060, 1092, 1099, 1116, 1132, 1150, 1155, 1164, 1170, 1173, 1182, 1190, 1197, 1198, 1230, 1232, 1237, 1242, 1264, 1270, 1283, 1296, 1307, 1311, 1313, 1323, 1328, 1329, 1335, 1337, 1345, 1351, 1354, 1368, 1372, 1394, 1399, 1403, 1409, 1463, 1467, 1468, 1474, 1476, 1482, 1483, 1485, 1486, 1489, 1495, 1502, 1504, 1506, 1518, 1533, 1632, 1654, 2974, 2976, 3017, 3023, 3024, 3026, 3030, 3033, 3034, 3035, 3038, 3050, 3057, 3068, 3075, 3079, 3082, 3083, 3086, 3100, 3102, 3105, 3109, 3114, 3123, 3137, 3166, 3166, 3184, 3193, 3205, 3505, 3545
Zero-point energy: 316.0 kcal/mol
Entropy at 298.15 K (vibrations below 60 cm^-1 counted as 60): 703.5 J/(mol K)
Rotational constants (GHz): 0.302, 0.118, 0.091